# Computed reaction enthalpies from bond strengths (gas phase, 298.15 K, bond dissociation enthalpies in kJ/mol, from a machine-learned potential, ±3 kJ/mol)

COCC(=O)Nc1cccc(C(N)=O)c1 + C (methane) → Cc1cccc(C(N)=O)c1 + COCC(N)=O; broken C-N in COCC(=O)Nc1cccc(C(N)=O)c1 482, C-H in C (methane) 438; formed C-C in Cc1cccc(C(N)=O)c1 433, N-H in COCC(N)=O 483; ΔH 920 - 916 = 4 kJ/mol